## Calculated tautomeric equilibria (isolated molecules, 298.15 K, from a machine-learned potential, ±3 kJ/mol)

tautomer A	tautomer B	ΔH (A to B) (kJ/mol)	ΔG (A to B) (kJ/mol)
CN(CC(F)(F)F)c1nncnc1NO	CN(CC(F)(F)F)c1n[nH]cnc1=NO	-22.1	-22.9
CN(CC(F)(F)F)c1nncnc1NO	CN(CC(F)(F)F)C1=C(N=O)NC=NN1	70.7	68.3
CN(CC(F)(F)F)c1nncnc1NO	CN(CC(F)(F)F)C1=C(N=O)N=CNN1	134.4	132.2
CN(CC(F)(F)F)c1nncnc1NO	CN(CC(F)(F)F)c1nnc[nH]c1=NO	-9.0	-10.8
CN(CC(N)=O)C1CCCOCO1	CN(C=C(N)O)C1CCCOCO1	96.0	95.8
CN(CC(N)=O)C1CCCOCO1	CN(CC(=N)O)C1CCCOCO1	48.6	49.5
CN(CC(N)=O)Cc1cc(Oc2ccc3ncsc3c2)ncc1F	CN(C=C(N)O)Cc1cc(Oc2ccc3ncsc3c2)ncc1F	91.1	89.2
CN(CC(N)=O)Cc1cc(Oc2ccc3ncsc3c2)ncc1F	CN(CC(=N)O)Cc1cc(Oc2ccc3ncsc3c2)ncc1F	57.4	55.7
CN(CC=NO)C(=O)c1ncsn1	CN(CCN=O)C(=O)c1ncsn1	65.4	64.1